Computed effects of one substituent (gas phase, 298.15 K, from a machine-learned potential, ±2 kJ/mol):

Bond dissociation enthalpy

| substituent | molecule | product | bond dissociation enthalpy (kJ/mol) |
| --- | --- | --- | --- |
| fluoro | CC(F)CCO | [CH2]C(F)CCO + [H] | 432.8 |
| isopropyl | CC(C)C(C)CCO | [CH2]C(CCO)C(C)C + [H] | 420.7 |
| carbamoyl | CC(CCO)C(N)=O | [CH2]C(CCO)C(N)=O + [H] | 422.6 |
| carboxy | CC(CCO)C(=O)O | [CH2]C(CCO)C(=O)O + [H] | 427.0 |
| methylsulfonyl | CC(CCO)S(C)(=O)=O | [CH2]C(CCO)S(C)(=O)=O + [H] | 423.1 |
| dimethoxyphosphoryloxy | COP(=O)(OC)OC(C)CCO | [CH2]C(CCO)OP(=O)(OC)OC + [H] | 431.8 |
| trifluoromethyl | CC(CCO)C(F)(F)F | [CH2]C(CCO)C(F)(F)F + [H] | 429.0 |
| cyano | CC(C#N)CCO | [CH2]C(C#N)CCO + [H] | 431.0 |
| phosphonooxy | CC(CCO)OP(=O)(O)O | [CH2]C(CCO)OP(=O)(O)O + [H] | 432.0 |
| acetoxy | CC(=O)OC(C)CCO | [CH2]C(CCO)OC(C)=O + [H] | 431.7 |
| methyl | CC(C)CCO | [CH2]C(C)CCO + [H] | 423.7 |
| vinyl | C=CC(C)CCO | [CH2]C(C=C)CCO + [H] | 427.2 |

| substituent | molecule | product | bond dissociation enthalpy (kJ/mol) |
| --- | --- | --- | --- |
| ethyl | CCCCCCCCN | CCCC[CH]CCCN + [H] | 413.0 |
| methoxy | COCCCCCCN | COCC[CH]CCCN + [H] | 411.3 |
| tert-butyl | CC(C)(C)CCCCCCN | CC(C)(C)CC[CH]CCCN + [H] | 414.7 |
| hydroxymethyl | NCCCCCCCO | NCCC[CH]CCCO + [H] | 410.1 |
| benzyl | NCCCCCCCc1ccccc1 | NCCC[CH]CCCc1ccccc1 + [H] | 410.9 |
| dimethylamino | CN(C)CCCCCCN | CN(C)CC[CH]CCCN + [H] | 414.2 |
| ethynyl | C#CCCCCCCN | C#CCC[CH]CCCN + [H] | 411.7 |
| methylsulfonyl | CS(=O)(=O)CCCCCCN | CS(=O)(=O)CC[CH]CCCN + [H] | 409.0 |
| cyano | N#CCCCCCCN | N#CCC[CH]CCCN + [H] | 415.1 |
| fluoro | NCCCCCCF | NCCC[CH]CCF + [H] | 414.1 |
| bromo | NCCCCCCBr | NCCC[CH]CCBr + [H] | 412.1 |
| hydroxy | NCCCCCCO | NCCC[CH]CCO + [H] | 404.5 |

Deprotonation enthalpy

| substituent | molecule | product | deprotonation enthalpy (kJ/mol) |
| --- | --- | --- | --- |
| trifluoromethyl | O=C(OCC(F)(F)F)C(O)C1CC1 | O=C(OCC(F)(F)F)C([O-])C1CC1 | 1505.5 |
| benzyl | O=C(OCCc1ccccc1)C(O)C1CC1 | O=C(OCCc1ccccc1)C([O-])C1CC1 | 1533.4 |
| carboxy | O=C(O)COC(=O)C(O)C1CC1 | O=C(O)COC(=O)C([O-])C1CC1 | 1503.0 |
| nitro | O=C(OC[N+](=O)[O-])C(O)C1CC1 | O=C(OC[N+](=O)[O-])C([O-])C1CC1 | 1498.8 |
| acetyl | CC(=O)COC(=O)C(O)C1CC1 | CC(=O)COC(=O)C([O-])C1CC1 | 1500.4 |
| ethynyl | C#CCOC(=O)C(O)C1CC1 | C#CCOC(=O)C([O-])C1CC1 | 1526.4 |
| chloro | O=C(OCCl)C(O)C1CC1 | O=C(OCCl)C([O-])C1CC1 | 1512.6 |
| phenyl | O=C(OCc1ccccc1)C(O)C1CC1 | O=C(OCc1ccccc1)C([O-])C1CC1 | 1510.9 |
| tert-butyl | CC(C)(C)COC(=O)C(O)C1CC1 | CC(C)(C)COC(=O)C([O-])C1CC1 | 1522.3 |
| cyano | N#CCOC(=O)C(O)C1CC1 | N#CCOC(=O)C([O-])C1CC1 | 1496.1 |
| methyl | CCOC(=O)C(O)C1CC1 | CCOC(=O)C([O-])C1CC1 | 1537.7 |
| acetamido | CC(=O)NCOC(=O)C(O)C1CC1 | CC(=O)NCOC(=O)C([O-])C1CC1 | 1516.7 |